## Conformers (calculated, isolated molecules, atoms numbered as in the SMILES, hydrogens last, machine-learned potential, ±0.1 kcal/mol)

### C=C(/C=C\c1ccc(OC)cc1)[C@H]1CO1

{"conformer": "1", "shape": "C1-C2-C3-C4 164°; C3-C4-C5-C6 133°; C7-C8-O9-C10 -180°; C1-C2-C13-C14 -64°", "relative_energy_kcal_per_mol": 0.00}
{"conformer": "2", "shape": "C1-C2-C3-C4 161°; C3-C4-C5-C6 134°; C7-C8-O9-C10 0°; C1-C2-C13-C14 -63°", "relative_energy_kcal_per_mol": 0.01}
{"conformer": "3", "shape": "C1-C2-C3-C4 165°; C3-C4-C5-C6 -50°; C7-C8-O9-C10 -179°; C1-C2-C13-C14 -64°", "relative_energy_kcal_per_mol": 0.01}
{"conformer": "4", "shape": "C1-C2-C3-C4 -45°; C3-C4-C5-C6 -36°; C7-C8-O9-C10 -179°; C1-C2-C13-C14 -72°", "relative_energy_kcal_per_mol": 2.02}

### C=C(/C=C/c1ccc(OC)cc1)CF

{"conformer": "1", "shape": "C1-C2-C3-C4 180°; C3-C4-C5-C6 176°; C7-C8-O9-C10 -1°; C1-C2-C13-F14 -118°", "relative_energy_kcal_per_mol": 0.00}
{"conformer": "2", "shape": "C1-C2-C3-C4 179°; C3-C4-C5-C6 175°; C7-C8-O9-C10 180°; C1-C2-C13-F14 1°", "relative_energy_kcal_per_mol": 0.04}
{"conformer": "3", "shape": "C1-C2-C3-C4 -30°; C3-C4-C5-C6 175°; C7-C8-O9-C10 0°; C1-C2-C13-F14 -122°", "relative_energy_kcal_per_mol": 2.37}
{"conformer": "4", "shape": "C1-C2-C3-C4 -30°; C3-C4-C5-C6 165°; C7-C8-O9-C10 180°; C1-C2-C13-F14 -123°", "relative_energy_kcal_per_mol": 2.51}

### C=C(/C=C\c1ccc(OC)cc1)CF

{"conformer": "1", "shape": "C1-C2-C3-C4 -177°; C3-C4-C5-C6 -110°; C7-C8-O9-C10 2°; C1-C2-C13-F14 -7°", "relative_energy_kcal_per_mol": 0.00}
{"conformer": "2", "shape": "C1-C2-C3-C4 180°; C3-C4-C5-C6 -92°; C7-C8-O9-C10 -179°; C1-C2-C13-F14 -1°", "relative_energy_kcal_per_mol": 0.03}
{"conformer": "3", "shape": "C1-C2-C3-C4 -51°; C3-C4-C5-C6 -42°; C7-C8-O9-C10 0°; C1-C2-C13-F14 119°", "relative_energy_kcal_per_mol": 0.48}
{"conformer": "4", "shape": "C1-C2-C3-C4 -49°; C3-C4-C5-C6 142°; C7-C8-O9-C10 -1°; C1-C2-C13-F14 119°", "relative_energy_kcal_per_mol": 0.49}
{"conformer": "5", "shape": "C1-C2-C3-C4 -167°; C3-C4-C5-C6 -92°; C7-C8-O9-C10 -179°; C1-C2-C13-F14 -112°", "relative_energy_kcal_per_mol": 1.36}

### C=C(/C=C/c1ccc(OC)cc1)OC

{"conformer": "1", "shape": "C1-C2-C3-C4 -180°; C3-C4-C5-C6 0°; C7-C8-O9-C10 -180°; C1-C2-O13-C14 0°", "relative_energy_kcal_per_mol": 0.00}
{"conformer": "2", "shape": "C1-C2-C3-C4 -180°; C3-C4-C5-C6 -4°; C7-C8-O9-C10 0°; C1-C2-O13-C14 0°", "relative_energy_kcal_per_mol": 0.22}

### C=C(/C=C\c1ccc(OC)cc1)OC

{"conformer": "1", "shape": "C1-C2-C3-C4 168°; C3-C4-C5-C6 143°; C7-C8-O9-C10 1°; C1-C2-O13-C14 -1°", "relative_energy_kcal_per_mol": 0.00}
{"conformer": "2", "shape": "C1-C2-C3-C4 172°; C3-C4-C5-C6 141°; C7-C8-O9-C10 180°; C1-C2-O13-C14 -1°", "relative_energy_kcal_per_mol": 0.14}
{"conformer": "3", "shape": "C1-C2-C3-C4 43°; C3-C4-C5-C6 39°; C7-C8-O9-C10 179°; C1-C2-O13-C14 0°", "relative_energy_kcal_per_mol": 0.34}
{"conformer": "4", "shape": "C1-C2-C3-C4 -42°; C3-C4-C5-C6 -41°; C7-C8-O9-C10 1°; C1-C2-O13-C14 0°", "relative_energy_kcal_per_mol": 0.44}

### C=C(/C=C\c1ccc(OC)cc1)OC(F)(F)F

{"conformer": "1", "shape": "C1-C2-C3-C4 157°; C3-C4-C5-C6 -38°; C7-C8-O9-C10 -179°; C1-C2-O13-C14 -19°; C2-O13-C14-F15 68°", "relative_energy_kcal_per_mol": 0.00}
{"conformer": "2", "shape": "C1-C2-C3-C4 -41°; C3-C4-C5-C6 -39°; C7-C8-O9-C10 180°; C1-C2-O13-C14 122°; C2-O13-C14-F15 -50°", "relative_energy_kcal_per_mol": 0.35}
{"conformer": "3", "shape": "C1-C2-C3-C4 -42°; C3-C4-C5-C6 -41°; C7-C8-O9-C10 1°; C1-C2-O13-C14 121°; C2-O13-C14-F15 71°", "relative_energy_kcal_per_mol": 0.37}
{"conformer": "4", "shape": "C1-C2-C3-C4 -42°; C3-C4-C5-C6 144°; C7-C8-O9-C10 -1°; C1-C2-O13-C14 -2°; C2-O13-C14-F15 62°", "relative_energy_kcal_per_mol": 0.40}
{"conformer": "5", "shape": "C1-C2-C3-C4 -44°; C3-C4-C5-C6 142°; C7-C8-O9-C10 -180°; C1-C2-O13-C14 -2°; C2-O13-C14-F15 -60°", "relative_energy_kcal_per_mol": 0.44}